Computed positions (Å), a relaxed molecule. Atoms in the order of the SMILES, hydrogens last

CC(=O)CCOC(=O)OCCC(=O)O

atom x y z
C1 0.557 1.944 -1.912
C2 -0.879 1.613 -2.201
O3 -1.757 2.448 -2.206
C4 -1.209 0.155 -2.485
C5 -2.292 -0.337 -1.546
O6 -1.851 -0.238 -0.178
C7 -1.006 -1.191 0.206
O8 -0.644 -2.131 -0.451
O9 -0.632 -0.915 1.457
C10 0.407 -1.750 1.984
C11 1.227 -0.880 2.902
C12 1.954 0.194 2.137
O13 2.088 0.235 0.941
O14 2.470 1.122 2.963
H15 0.674 3.013 -1.762
H16 1.185 1.607 -2.737
H17 0.884 1.398 -1.025
H18 -0.329 -0.480 -2.409
H19 -1.588 0.095 -3.506
H20 -3.162 0.308 -1.597
H21 -2.562 -1.367 -1.762
H22 1.003 -2.142 1.166
H23 -0.048 -2.575 2.528
H24 0.608 -0.409 3.663
H25 1.975 -1.481 3.423
H26 2.932 1.763 2.406

Angles: C1–C2–O3 123°, C1–C2–C4 117°, O3–C2–C4 120°, C2–C4–C5 111°, C4–C5–O6 110°, C5–O6–C7 115°, O6–C7–O8 126°, O6–C7–O9 107°, O8–C7–O9 126°, C7–O9–C10 115°, O9–C10–C11 106°, C10–C11–C12 111°, C11–C12–O13 126°, C11–C12–O14 111°, O13–C12–O14 123°